**Proton affinities (calculated, gas phase, 298.15 K, machine-learned potential, ±0.4 kcal/mol)**

**C#CCOCCC**

ion formed: atom, proton affinity (kcal/mol)
C#CC[OH+]CCC: O, 194.0

**C#CCOCCO**

C#CC[OH+]CCO: O, 197.9
C#CCOCC[OH2+]: O, 194.3

**C#CCOCCl**

C#CC[OH+]CCl: O, 179.2

**C#CCOCN**

C#CCOC[NH3+]: N, 216.2

**C#CCOCN(C)C**

C#CCOC[NH+](C)C: N, 225.7

**C#CCOCO**

C#CC[OH+]CO: O, 188.7